Conformers, calculated (gas phase, atoms numbered as in the SMILES, hydrogens last, from a machine-learned potential, ±0.1 kcal/mol)

CC(=O)[C@H]1CCC[C@H](C(C)=O)N1

conformer: shape, energy above the lowest (kcal/mol)
- 1: C1-C2-C4-C5 83°; C7-C8-C9-C10 -169°; C2 on C4 equatorial; C9 on C8 axial, 0.00
- 2: C1-C2-C4-C5 50°; C7-C8-C9-C10 45°; C2 on C4 axial; C9 on C8 equatorial, 0.16
- 3: C1-C2-C4-C5 -166°; C7-C8-C9-C10 45°; C2 on C4 equatorial; C9 on C8 axial, 0.48
- 4: C1-C2-C4-C5 -169°; C7-C8-C9-C10 40°; C2 on C4 axial; C9 on C8 equatorial, 0.49
- 5: C1-C2-C4-C5 46°; C7-C8-C9-C10 -100°; C2 on C4 axial; C9 on C8 equatorial, 0.58

CC(=O)[C@H]1CCC[C@@H](C(C)=O)N1

- 1: C1-C2-C4-C5 -94°; C7-C8-C9-C10 -43°; C2 on C4 equatorial; C9 on C8 equatorial, 0.00
- 2: C1-C2-C4-C5 44°; C7-C8-C9-C10 -45°; C2 on C4 equatorial; C9 on C8 equatorial, 0.28
- 3: C1-C2-C4-C5 42°; C7-C8-C9-C10 160°; C2 on C4 equatorial; C9 on C8 equatorial, 0.65
- 4: C1-C2-C4-C5 87°; C7-C8-C9-C10 -173°; C2 on C4 equatorial; C9 on C8 equatorial, 0.72
- 5: C1-C2-C4-C5 168°; C7-C8-C9-C10 -168°; C2 on C4 equatorial; C9 on C8 equatorial, 1.76

C[C@]1(Oc2ccccc2)CNCSC1

- 1: C1-C2-O3-C4 58°; C2-O3-C4-C5 -96°; C1 on C2 equatorial; O3 on C2 axial, 0.00
- 2: C1-C2-O3-C4 -47°; C2-O3-C4-C5 99°; C1 on C2 equatorial; O3 on C2 axial, 2.03
- 3: C1-C2-O3-C4 -98°; C2-O3-C4-C5 -124°; C1 on C2 equatorial; O3 on C2 axial, 2.22
- 4: C1-C2-O3-C4 179°; C2-O3-C4-C5 -179°; C1 on C2 axial; O3 on C2 equatorial, 4.36

NC(=O)C[C@H](O)[C@@H](O)C1CC1

- 1: H12-N1-C2-O3 179°; N1-C2-C4-C5 -166°; C2-C4-C5-O6 -60°; C4-C5-O6-H17 60°; C4-C5-C7-O8 175°; hydrogen bond O6-H···O3 1.96 Å; hydrogen bond O8-H···O6 2.12 Å, 0.00
- 2: H12-N1-C2-O3 -177°; N1-C2-C4-C5 141°; C2-C4-C5-O6 61°; C4-C5-O6-H17 -45°; C4-C5-C7-O8 175°; hydrogen bond O6-H···O3 1.91 Å; hydrogen bond O8-H···O6 2.12 Å, 0.57
- 3: H12-N1-C2-O3 -163°; N1-C2-C4-C5 -66°; C2-C4-C5-O6 72°; C4-C5-O6-H17 -170°; C4-C5-C7-O8 179°; hydrogen bond N1-H···O6 2.17 Å; hydrogen bond O6-H···O8 2.18 Å, 1.09
- 4: H12-N1-C2-O3 -1°; N1-C2-C4-C5 -151°; C2-C4-C5-O6 -66°; C4-C5-O6-H17 54°; C4-C5-C7-O8 -67°; hydrogen bond O6-H···O3 1.97 Å, 1.70
- 5: H12-N1-C2-O3 176°; N1-C2-C4-C5 -170°; C2-C4-C5-O6 -167°; C4-C5-O6-H17 -80°; C4-C5-C7-O8 68°; hydrogen bond O6-H···O8 2.16 Å, 2.19